A distorted molecule: calculated forces (eV/Å, ±0.009) and positions (Å); atoms in the order of the SMILES, hydrogens last

**C=CC/C=C/OCC(=C)C(C)C**

Energy above the relaxed shape: 0.16 eV

atom Fx Fy Fz x y z
C1 1.28 -3.40 -0.80 2.05 3.53 -3.52
C2 0.05 -0.11 -0.06 2.31 2.64 -2.56
C3 -0.02 0.01 -0.03 2.10 2.90 -1.09
C4 0.01 -0.01 0.01 1.07 1.97 -0.51
C5 0.01 0.00 -0.01 1.39 1.08 0.44
O6 0.01 0.01 0.01 0.58 0.17 1.03
C7 0.00 -0.01 0.00 -0.77 0.16 0.59
C8 -0.01 0.00 -0.01 -1.51 -0.93 1.30
C9 0.01 -0.06 0.01 -2.69 -0.67 1.85
C10 -0.01 0.03 0.00 -0.85 -2.29 1.30
C11 -0.03 0.01 0.02 -1.65 -3.35 2.05
C12 0.01 -0.01 0.01 -0.57 -2.76 -0.13
H13 -1.34 3.56 0.85 1.71 4.44 -3.30
H14 0.03 -0.07 -0.01 2.20 3.29 -4.56
H15 -0.01 0.00 0.02 2.67 1.66 -2.82
H16 0.00 0.01 0.01 1.80 3.94 -0.95
H17 0.00 0.00 0.00 3.05 2.77 -0.56
H18 0.00 0.00 0.00 0.07 2.03 -0.91
H19 -0.01 0.00 0.00 2.39 1.01 0.84
H20 0.00 0.00 0.00 -0.78 0.00 -0.50
H21 -0.01 0.00 0.00 -1.24 1.13 0.78
H22 -0.01 0.03 0.00 -3.10 0.33 1.82
H23 0.01 0.02 -0.01 -3.29 -1.43 2.33
H24 0.00 -0.01 0.00 0.11 -2.17 1.80
H25 0.01 0.00 0.00 -2.61 -3.52 1.57
H26 0.01 -0.01 0.00 -1.10 -4.29 2.06
H27 0.01 0.00 -0.02 -1.83 -3.05 3.09
H28 0.00 0.00 -0.01 0.09 -2.08 -0.66
H29 -0.01 0.01 0.00 -0.09 -3.74 -0.12
H30 -0.01 0.00 0.00 -1.50 -2.85 -0.70